Computed geometry (isolated molecules, Å, at the energy minimum):

15
C6H7NO
H -1.2394 -0.0051 -0.9673
C 0.0810 1.6772 -2.4708
C -0.4695 -0.1053 -0.2140
C -0.1895 -1.8874 2.7101
O 0.2396 -0.9958 1.6912
C 0.7675 0.6334 -0.3641
C -0.6824 1.8876 -3.3831
H 1.9441 1.9791 -1.4697
N -0.7768 -0.8999 0.7493
H 1.5217 0.5178 0.3982
H -1.3551 2.0660 -4.1846
H -1.0923 -1.5128 3.1891
C 1.0025 1.4505 -1.4102
H 0.6245 -1.9275 3.4275
H -0.3759 -2.8776 2.2982
SMILES: C#C/C=C\C=N/OC

24
C7H14N2O
H 1.1317 -3.2091 -1.1753
C 0.7806 0.5835 -0.3050
H -1.1293 -1.5047 0.7829
H -0.6610 3.7284 -0.5716
H -1.8846 1.0425 0.3301
H 1.6806 0.8485 -0.8673
C 0.9532 -2.3103 -0.5878
H -0.9569 -2.5191 2.1800
H 0.7310 3.1080 -1.4607
C 0.0012 -1.4021 -1.3174
C 0.1089 1.8592 0.1987
C -0.1854 2.8212 -0.9439
H 1.0906 -0.0219 0.5524
H -0.6899 -1.8836 -2.0067
C 0.4881 -2.7965 0.7841
H -0.9387 0.8623 1.8189
H 1.9202 -1.8344 -0.4320
H -0.8508 2.3548 -1.6688
H -1.6145 2.4313 1.3811
N -0.1067 -0.1390 -1.2095
C -1.1556 1.5278 0.9813
H 0.8212 2.3333 0.8800
N -0.6569 -2.2488 1.2612
O 1.1231 -3.6313 1.3951
SMILES: CC(C)C/N=C\CC(N)=O

20
C6H10O4
C 0.2059 -0.6226 1.5263
H 3.5700 0.1805 -1.1645
H 0.9125 0.9616 -1.9728
H -3.1490 0.4242 -0.2676
H -2.7382 2.1486 -0.1309
C -2.7278 1.1936 0.3853
H 2.7189 -1.3471 -1.5004
H 0.7093 0.1831 2.0540
C -1.2699 -0.3301 1.3811
H -1.7471 -0.2738 2.3653
H -3.3416 1.2656 1.2881
O -1.3859 0.9020 0.7059
C 0.8228 -0.8117 0.1672
C 2.5968 -0.2973 -1.2425
O 2.1004 0.3348 -3.4832
O 1.9879 -0.1476 0.0399
O 0.3518 -1.4787 -0.7177
H 0.3464 -1.5484 2.0856
C 1.7883 0.3888 -2.3227
H -1.7517 -1.1252 0.8037
SMILES: COCCC(=O)OCC=O

26
C12H14
H -1.0985 1.7724 -0.3030
C 2.5077 0.2553 -1.9055
C -1.5229 -2.2958 2.2013
C -0.7987 0.1651 1.0697
C -0.2660 -0.2424 2.2939
H -2.7672 -2.5389 0.4698
H 1.3015 2.3494 -0.5939
H 3.1952 -0.0379 -1.1128
C -1.7019 -0.6778 0.4232
H -0.2049 -1.7588 3.8090
H 0.7976 -0.6262 -0.9582
H -1.3054 1.2608 -4.0720
H -2.1203 -0.3735 -0.5278
H 2.8270 1.2183 -2.3025
C 1.0116 1.3691 -0.2092
H -0.3394 2.2443 1.2097
C -2.0631 -1.8993 0.9837
C -0.6292 1.0009 -3.2959
C 0.1393 0.6935 -2.4182
H 1.7515 1.0819 0.5420
H 0.4297 0.4061 2.8123
C 1.0859 0.3518 -1.3527
C -0.6229 -1.4616 2.8573
H 2.5658 -0.4794 -2.7058
H -1.8046 -3.2426 2.6394
C -0.3677 1.4654 0.4461
SMILES: C#C[C@@H](C)CCc1ccccc1

20
C6H9BrN2O2
N 0.7320 -0.4285 -0.4485
H 2.3901 -2.4433 0.0783
C -0.9140 1.4699 -0.6319
H -0.5001 0.0405 1.8846
H 1.2547 1.0399 1.0558
H -2.3966 1.1511 0.9076
N -1.1563 -0.7620 -1.6319
H -0.8291 1.4732 2.8486
C 0.7201 -1.6339 -0.9213
C 1.7556 -2.6750 -0.7675
H -1.6890 1.7367 -1.3470
C -0.4633 0.0828 -0.9208
Br 2.8956 -2.7169 -2.3406
H -0.0629 2.1313 -0.7916
O 0.8367 1.6074 1.7127
C -1.4341 1.6555 0.7983
O -0.3660 -1.9228 -1.6336
C -0.4873 1.1339 1.8723
H 1.3161 -3.6612 -0.6759
H -1.6023 2.7215 0.9525
SMILES: OCCCc1noc(CBr)n1

28
C11H15NO
C 3.6355 1.2831 2.3305
H -0.7258 -0.5617 1.5511
H -1.8628 -2.6778 0.8697
H -0.4222 0.6080 -2.5636
C 2.7564 2.3360 1.9866
H -1.5396 -1.5089 -3.2536
C 1.7494 1.7124 1.3110
C -1.0065 0.0331 -1.8421
C 0.5447 2.2540 0.7153
H -1.8964 -3.3008 -1.5488
H 2.8497 3.3846 2.1993
H -2.2017 -0.2346 0.6508
H -0.2679 -2.5412 0.1498
H 4.5667 1.3229 2.8703
C -1.1920 -0.6511 0.5690
H -1.2170 2.2114 -0.3615
C -0.3695 1.6173 -0.0324
H 0.6214 -0.2139 -0.4700
N 3.2051 0.1223 1.9091
O 2.0012 0.3882 1.2593
H -0.0730 -1.8340 -2.3463
C -1.2744 -2.1130 0.1452
H -2.0143 0.4630 -1.8324
C -1.0863 -1.4295 -2.2644
C -0.3959 0.1795 -0.4471
H 0.3983 3.3051 0.9274
H -2.9101 -1.9025 -1.2323
C -1.8731 -2.2518 -1.2501
SMILES: C(=C/C1CCCCC1)/c1ccno1